**Calculated isomers (gas phase, 298.15 K, ±1.4 kJ/mol)**

C11H15N3

isomer: enthalpy above the lowest of these (kJ/mol)
C=C[C@@H](N/C=C/N)c1ccc(N)cc1: 10
C=C[C@@H](N/C=C\N)c1ccc(N)cc1: 0

C4H7ClN2O3

O=[N+]([O-])[C@@H]1CN(Cl)CCO1: 542
O=[N+]([O-])N1CCO[C@@H](Cl)C1: 469
O=CN(CCCl)C[N+](=O)[O-]: 372
CC(=O)ONC(=O)NCCl: 178
NC(=O)[C@@H](N)C(=O)OCCl: 59
NC(=O)COC(=O)[C@@H](N)Cl: 47
N[C@@H](Cl)C(=O)NCC(=O)O: 23
NC(=O)COC(=O)NCCl: 22
NC(=O)CNC(=O)OCCl: 21
N[C@@H](C(=O)O)C(=O)NCCl: 20
O=C(O)CNC(=O)NCCl: 6
COC(=O)NC(=O)NCCl: 0